Isomers of C8H8O (calculated, isolated molecules, 298.15 K, ±0.8 kJ/mol)

isomer: relative enthalpy (kJ/mol)
- CC#C[C@H]1C=C1[C@H]1CO1: 0
- CC#C[C@H]1C=C1[C@@H]1CO1: 5